Electron affinities of radicals (calculated, isolated molecules, 298.15 K, from a machine-learned potential, ±2 kJ/mol)

| radical | anion | electron affinity (kJ/mol) |
| --- | --- | --- |
| Cc1cccc([CH]C#N)c1 | Cc1cccc([CH-]C#N)c1 | 187 |
| Cc1cccc([CH]C(=O)O)c1 | Cc1cccc([CH-]C(=O)O)c1 | 198 |
| Cc1cccc(CC([O])=O)c1 | Cc1cccc(CC(=O)[O-])c1 | 340 |
| Cc1cccc(C[O])c1 | Cc1cccc(C[O-])c1 | 205 |
| Cc1cccc([NH])c1 | Cc1cccc([NH-])c1 | 153 |
| Cc1cccc([O])c1 | Cc1cccc([O-])c1 | 214 |
| Cc1cccc([S])c1 | Cc1cccc([S-])c1 | 224 |